Calculated reaction thermochemistry (isolated molecules, 298.15 K, ±0.03 eV):

reaction	reaction enthalpy (eV)	Gibbs energy of reaction (eV)
COC(=O)C1CC(O)(F)NCC1F + chlorine (ClCl) ⇌ COC(=O)C1C(F)CNC(O)(F)C1Cl + hydrogen chloride (Cl)	-1.076	-1.040
COC(=O)C1CC(O)(F)NCC1F ⇌ COC(=O)C1C=C(F)NCC1F + water (O)	1.006	0.479
COC(=O)C1CC(O)(F)NCC1F + methane (C) ⇌ CC1CC(O)(F)NCC1F + methyl formate (COC=O)	0.397	0.307
COC(=O)C1CC(O)(F)NCC1F + chlorine (ClCl) ⇌ COC(=O)C1CC(O)(F)NCC1(F)Cl + hydrogen chloride (Cl)	-1.277	-1.233
COC(=O)C1CC(O)(F)NCC1F + water (O) ⇌ methanol (CO) + O=C(O)C1CC(O)(F)NCC1F	0.308	0.249